# Enthalpies of homolysis (calculated, isolated molecules, 298.15 K, ±0.5 kcal/mol)

## C1CC2SCCC2CO1

| bond | radicals formed | enthalpy of homolysis (kcal/mol) |
| --- | --- | --- |
| C-H | [CH]1CC2SCCC2CO1 + [H] | 97.1 |
| C-H | [CH]1COCC2CCSC12 + [H] | 98.7 |
| C-H | C1C[C]2SCCC2CO1 + [H] | 90.3 |
| C-H | [CH]1CC2COCCC2S1 + [H] | 91.0 |
| C-H | [CH]1CSC2CCOCC12 + [H] | 98.5 |
| C-H | C1CC2SCC[C]2CO1 + [H] | 98.1 |
| C-H | [CH]1OCCC2SCCC12 + [H] | 95.3 |

## C1CC2SCCC2N1

| bond | radicals formed | enthalpy of homolysis (kcal/mol) |
| --- | --- | --- |
| C-H | [CH]1CC2SCCC2N1 + [H] | 92.1 |
| C-H | [CH]1CNC2CCSC12 + [H] | 97.3 |
| C-H | C1C[C]2SCCC2N1 + [H] | 93.2 |
| C-H | [CH]1CC2NCCC2S1 + [H] | 91.8 |
| C-H | [CH]1CSC2CCNC12 + [H] | 99.9 |
| C-H | C1CC2SCC[C]2N1 + [H] | 91.9 |
| N-H | C1CC2SCCC2[N]1 + [H] | 91.8 |

## C1CC2SCCC2SCO1

| bond | radicals formed | enthalpy of homolysis (kcal/mol) |
| --- | --- | --- |
| C-H | [CH]1CC2SCCC2SCO1 + [H] | 93.0 |
| C-H | [CH]1COCSC2CCSC12 + [H] | 96.1 |
| C-H | C1C[C]2SCCC2SCO1 + [H] | 87.7 |
| C-H | [CH]1CC2SCOCCC2S1 + [H] | 90.1 |
| C-H | [CH]1CSC2CCOCSC12 + [H] | 98.5 |
| C-H | C1CC2SCC[C]2SCO1 + [H] | 89.7 |
| C-H | [CH]1OCCC2SCCC2S1 + [H] | 93.4 |

## C1CC2SCNC2CS1

| bond | radicals formed | enthalpy of homolysis (kcal/mol) |
| --- | --- | --- |
| C-H | [CH]1CC2SCNC2CS1 + [H] | 93.8 |
| C-H | [CH]1CSCC2NCSC12 + [H] | 97.8 |
| C-H | C1C[C]2SCNC2CS1 + [H] | 90.3 |
| C-H | [CH]1NC2CSCCC2S1 + [H] | 90.4 |
| N-H | C1CC2SC[N]C2CS1 + [H] | 94.7 |
| C-H | C1CC2SCN[C]2CS1 + [H] | 93.0 |
| C-H | [CH]1SCCC2SCNC12 + [H] | 93.2 |

## C1CC2SCOC2N1

| bond | radicals formed | enthalpy of homolysis (kcal/mol) |
| --- | --- | --- |
| C-H | [CH]1CC2SCOC2N1 + [H] | 93.0 |
| C-H | [CH]1CNC2OCSC12 + [H] | 98.3 |
| C-H | C1C[C]2SCOC2N1 + [H] | 94.4 |
| C-H | [CH]1OC2NCCC2S1 + [H] | 91.2 |
| C-H | C1CC2SCO[C]2N1 + [H] | 95.4 |
| N-H | C1CC2SCOC2[N]1 + [H] | 98.4 |

## C1CC2SCOCC2S1

| bond | radicals formed | enthalpy of homolysis (kcal/mol) |
| --- | --- | --- |
| C-H | [CH]1CC2SCOCC2S1 + [H] | 91.7 |
| C-H | [CH]1CSC2COCSC12 + [H] | 97.9 |
| C-H | C1OCC2SCC[C]2S1 + [H] | 92.1 |
| C-H | [CH]1OCC2SCCC2S1 + [H] | 91.8 |
| C-H | [CH]1OCSC2CCSC12 + [H] | 96.1 |
| C-H | C1CC2SCOC[C]2S1 + [H] | 89.2 |

## C1CC2SCSCC2N1

| bond | radicals formed | enthalpy of homolysis (kcal/mol) |
| --- | --- | --- |
| C-H | [CH]1CC2SCSCC2N1 + [H] | 91.2 |
| C-H | [CH]1CNC2CSCSC12 + [H] | 98.2 |
| C-H | C1C[C]2SCSCC2N1 + [H] | 91.2 |
| C-H | [CH]1SCC2NCCC2S1 + [H] | 87.2 |
| C-H | [CH]1SCSC2CCNC12 + [H] | 93.1 |
| C-H | C1CC2SCSC[C]2N1 + [H] | 86.9 |
| N-H | C1CC2SCSCC2[N]1 + [H] | 92.5 |

## C1CC2c3n[nH]nc3CC12

| bond | radicals formed | enthalpy of homolysis (kcal/mol) |
| --- | --- | --- |
| C-H | [CH]1CC2c3n[nH]nc3CC12 + [H] | 99.7 |
| C-H | [CH]1CC2Cc3n[nH]nc3C12 + [H] | 100.7 |
| C-H | C1CC2Cc3n[nH]nc3[C]12 + [H] | 98.4 |
| N-H | C1CC2C3=N[N]N=C3CC12 + [H] | 105.6 |
| C-H | [CH]1c2n[nH]nc2C2CCC12 + [H] | 90.3 |
| C-H | C1CC2[C]1Cc1n[nH]nc12 + [H] | 102.8 |